Distorted molecules, calculated positions (Å) and forces (eV/Å, ±0.009). Atoms in the order of the SMILES, hydrogens last

FC(F)(F)[C@@H]1CC[C@@H](c2cccs2)CC1

Energy above the relaxed shape: 1.299 eV

atom,x (Å),y (Å),z (Å),Fx (eV/Å),Fy (eV/Å),Fz (eV/Å)
F1,3.632,2.603,0.611,-0.102,0.227,0.354
C2,3.345,1.567,-0.216,-1.872,1.862,1.449
F3,4.392,0.805,-0.164,0.913,-1.283,-0.441
F4,3.241,2.136,-1.416,0.042,-0.451,-0.634
C5,2.025,0.897,0.248,2.546,-1.247,-2.552
C6,1.822,-0.311,-0.721,2.298,-1.105,0.533
C7,0.615,-1.052,-0.296,-2.405,-1.729,-0.806
C8,-0.641,-0.140,-0.295,1.300,-0.848,2.642
C9,-1.864,-0.925,0.055,-0.262,1.638,-2.308
C10,-3.007,-1.018,-0.737,1.700,0.021,0.869
C11,-3.966,-1.753,-0.055,-4.688,-1.518,-1.310
C12,-3.709,-2.174,1.200,3.171,1.254,-0.255
S13,-2.007,-1.634,1.534,-1.830,-1.452,1.685
C14,-0.356,1.057,0.660,-2.530,0.632,-1.588
C15,0.856,1.800,0.245,0.340,0.031,-1.679
H16,2.253,0.509,1.212,0.043,-0.314,0.959
H17,1.728,0.014,-1.772,0.006,0.066,0.472
H18,2.750,-1.051,-0.686,-1.713,1.666,-0.045
H19,0.361,-1.926,-0.975,0.496,0.978,0.461
H20,0.615,-1.528,0.678,0.795,0.106,0.431
H21,-0.685,0.180,-1.267,-0.690,1.184,-2.436
H22,-3.088,-0.605,-1.724,-0.061,0.049,-0.104
H23,-5.009,-2.053,-0.520,2.217,0.809,0.840
H24,-4.237,-2.767,1.883,-0.559,-0.537,0.621
H25,-1.253,1.745,0.680,0.832,-0.683,-0.125
H26,-0.258,0.714,1.648,0.223,-0.660,1.384
H27,0.788,2.251,-0.755,-0.386,-0.318,-0.008
H28,1.070,2.613,0.847,0.172,1.627,1.588

C[Si](C)(C)[C@H](CO)CC(=O)O

Energy above the relaxed shape: 0.355 eV

atom,x (Å),y (Å),z (Å),Fx (eV/Å),Fy (eV/Å),Fz (eV/Å)
C1,1.809,-0.319,-1.940,-0.521,2.351,-0.196
Si2,0.224,-0.448,-0.995,-0.444,-0.348,0.442
C3,-1.246,-0.562,-2.159,1.342,-0.938,-0.928
C4,0.260,-2.011,0.089,-1.036,0.453,-1.890
C5,-0.081,1.130,0.012,1.534,0.186,0.420
C6,1.232,1.640,0.681,0.527,0.874,-1.227
O7,2.006,0.650,1.297,0.439,-0.188,-0.307
C8,-1.257,1.109,0.966,-0.184,-1.964,-0.510
C9,-1.176,0.145,2.153,1.059,1.278,-1.040
O10,-0.198,-0.095,2.820,0.230,-0.058,0.071
O11,-2.346,-0.360,2.422,-1.526,-0.340,-0.099
H12,1.971,-1.135,-2.571,0.146,-1.366,-1.053
H13,2.626,-0.266,-1.253,0.612,0.115,0.504
H14,1.832,0.615,-2.579,-0.022,-0.950,0.670
H15,-1.085,-1.479,-2.790,-0.257,0.839,0.378
H16,-2.154,-0.711,-1.626,-0.875,0.029,0.381
H17,-1.305,0.309,-2.819,-0.122,-0.159,0.105
H18,-0.691,-2.141,0.582,-0.327,-0.107,0.307
H19,1.036,-1.985,0.786,1.202,0.017,1.135
H20,0.392,-2.869,-0.580,0.038,0.038,0.120
H21,-0.318,1.898,-0.720,-0.157,0.145,-0.289
H22,1.916,2.098,-0.110,-0.973,-0.591,0.880
H23,1.016,2.445,1.398,-0.132,-0.040,-0.092
H24,1.464,0.282,1.989,-0.298,-0.259,0.515
H25,-1.399,2.069,1.361,-0.251,1.469,0.790
H26,-2.157,0.867,0.391,-0.025,-0.011,0.288
H27,-2.250,-0.888,3.208,0.022,-0.478,0.625